Vibrations (calculated, isolated molecules, harmonic)

CC#C/C=C\c1cccc([C@H]2CO2)c1, C13H12O

Frequencies (harmonic, cm-1): 16, 52, 62, 77, 110, 118, 153, 210, 232, 290, 343, 347, 397, 402, 428, 507, 519, 583, 634, 671, 706, 712, 761, 804, 817, 858, 885, 920, 935, 964, 982, 993, 1016, 1032, 1055, 1058, 1103, 1110, 1136, 1156, 1174, 1186, 1189, 1247, 1264, 1283, 1316, 1350, 1417, 1428, 1451, 1479, 1490, 1492, 1516, 1531, 1627, 1648, 1658, 2287, 3042, 3105, 3117, 3121, 3138, 3154, 3173, 3174, 3179, 3202, 3204, 3240
Zero-point energy: 5.706 eV
Entropy at 298.15 K (vibrations below 60 cm^-1 counted as 60): 484.4 J/(mol K)
Rotational constants (GHz): 0.798, 0.627, 0.363

CC#C/C=C\c1cccc(CC)c1, C13H14

Frequencies (harmonic, cm-1): 17, 29, 40, 58, 110, 134, 168, 206, 230, 268, 310, 344, 374, 399, 429, 490, 507, 547, 631, 669, 709, 718, 759, 790, 808, 821, 916, 926, 933, 982, 992, 1003, 1016, 1052, 1057, 1080, 1095, 1120, 1139, 1185, 1191, 1253, 1264, 1279, 1334, 1350, 1369, 1411, 1418, 1448, 1475, 1489, 1490, 1496, 1504, 1513, 1521, 1626, 1649, 1659, 2288, 3035, 3039, 3043, 3081, 3114, 3116, 3118, 3120, 3154, 3171, 3174, 3178, 3198, 3204
Zero-point energy: 6.189 eV
Entropy at 298.15 K (vibrations below 60 cm^-1 counted as 60): 485.3 J/(mol K)
Rotational constants (GHz): 0.967, 0.609, 0.386

CC#C/C=C\c1cccc(Cc2ccccc2)c1, C18H16

Frequencies (harmonic, cm-1): 26, 31, 42, 57, 68, 89, 131, 140, 202, 211, 225, 270, 296, 334, 350, 395, 410, 430, 461, 473, 506, 563, 582, 628, 647, 671, 706, 709, 725, 751, 760, 798, 828, 836, 861, 899, 924, 930, 950, 981, 986, 989, 992, 1005, 1016, 1018, 1050, 1052, 1058, 1100, 1113, 1139, 1172, 1183, 1188, 1200, 1213, 1221, 1249, 1262, 1296, 1335, 1348, 1353, 1375, 1418, 1446, 1470, 1479, 1484, 1488, 1490, 1520, 1532, 1625, 1631, 1649, 1652, 1658, 2289, 3028, 3041, 3067, 3115, 3120, 3153, 3168, 3171, 3174, 3177, 3178, 3185, 3194, 3199, 3205, 3206
Zero-point energy: 7.626 eV
Entropy at 298.15 K (vibrations below 60 cm^-1 counted as 60): 542.6 J/(mol K)
Rotational constants (GHz): 0.582, 0.342, 0.240